## Geometry, calculated (gas phase, Å, at the energy minimum)

### O=S(=O)(c1ccc2c(c1)NCSC2)[C@H]1CCN[C@@H]2CCCC[C@@H]21, C17H24N2O2S2

Rotational constants (GHz): 0.457, 0.121, 0.118

47
O=S(=O)(c1ccc2c(c1)NCSC2)[C@H]1CCN[C@@H]2CCCC[C@@H]21
C -1.5313 1.1378 1.1298
C -2.4533 -3.0673 -0.3760
S 0.0899 -0.8935 1.9395
C 3.6723 0.7118 -0.3590
H -2.1397 -0.8974 1.5273
H -2.8605 2.6767 0.4514
H 4.8981 4.2625 0.7600
H 4.6468 1.7022 -2.0124
O 0.0350 -0.1873 3.1892
H -3.6680 1.1802 0.9116
H 1.7695 -2.1094 -0.0664
H -3.4787 1.5599 -1.5137
C -2.7848 1.5909 0.4034
H -4.5871 -3.0533 -0.7467
H -1.5815 1.4035 2.1840
C 4.9024 1.1742 -1.0917
S 5.9176 2.2711 -0.0750
C -3.6941 -2.5143 -1.0658
H -0.6740 1.6473 0.6839
H -2.5767 -3.0223 0.7092
C -1.2122 -2.2834 -0.7878
N -2.6863 1.2020 -0.9964
C 1.9341 0.9955 1.2973
C 1.4861 -0.2889 1.0432
C 3.0229 1.5175 0.5900
H 3.7225 -1.2059 -1.2994
C -1.3270 -0.7824 -0.4966
H 3.3660 3.0472 1.8516
H -0.3347 -2.7061 -0.3078
H -4.7028 -0.6148 -1.3246
H 5.5179 0.3173 -1.3580
C -1.3448 -0.3735 0.9858
C 2.1093 -1.0983 0.0961
H -2.3174 -4.1200 -0.6265
N 3.4102 2.8299 0.8697
C -3.8476 -1.0242 -0.7807
C 3.1993 -0.5833 -0.5849
H -2.4444 -0.4047 -2.2603
H -1.0752 -2.3891 -1.8688
H -4.0573 -0.8839 0.2823
H 1.4461 1.5927 2.0565
H -3.5998 -2.6658 -2.1455
C 4.5336 3.4151 0.1870
C -2.5930 -0.2428 -1.1881
H -0.4787 -0.2656 -0.9553
O 0.1462 -2.3281 1.9351
H 4.2251 3.7702 -0.7967

### CC(=O)OC(=O)CC(=O)c1ccncc1, C10H9NO4

Rotational constants (GHz): 1.242, 0.343, 0.309

24
CC(=O)OC(=O)CC(=O)c1ccncc1
C -0.2335 0.4252 1.4280
C 1.9940 -1.2999 -1.2763
H 0.3970 1.3107 -3.5586
C -1.4045 -0.3223 3.3758
C 1.1618 -1.1729 -0.0253
H 0.5722 -0.0270 -4.6870
C -0.0054 0.3392 -3.8419
O 1.4844 -0.8477 -2.4744
H -0.2157 -1.6155 2.1528
N -1.8968 0.8900 3.6309
C 0.1512 -0.5827 -2.6796
H 1.8070 -1.4743 0.7997
C -0.5748 -0.6071 2.2959
O 0.9282 1.1585 -0.4887
H -1.9683 2.8501 3.0162
O 3.1004 -1.7459 -1.2794
H -1.6868 -1.1064 4.0658
O -0.7296 -1.0563 -2.0209
C -0.7381 1.6969 1.6870
C 0.6411 0.2274 0.2319
H -0.4895 2.5186 1.0321
H 0.3193 -1.8601 -0.0765
C -1.5589 1.8745 2.7909
H -1.0547 0.4268 -4.0983

### O=C(/C=C\Br)Cc1ccc(F)cc1, C10H8BrFO

Rotational constants (GHz): 1.517, 0.206, 0.200

21
O=C(/C=C\Br)Cc1ccc(F)cc1
C -2.4671 -0.7992 -0.3343
H 0.4871 0.7312 -2.3003
C -1.1601 -1.1382 -0.0112
O 1.7957 -1.3654 1.9809
C 1.6190 -0.5489 1.1019
H -3.3097 -1.2120 0.1999
H 1.3139 1.5393 0.5075
C 1.3271 -0.9706 -0.3277
C -0.3383 0.3032 -1.7467
H 2.0356 -0.4804 -0.9977
H -1.8533 1.3473 -2.8868
C 2.0407 1.5579 2.4330
H -0.9728 -1.8313 0.7988
F -3.9419 0.4263 -1.6882
C -0.0822 -0.5955 -0.7140
C -1.6413 0.6554 -2.0856
H 1.4789 -2.0468 -0.3844
C 1.6404 0.9167 1.3321
C -2.6807 0.0940 -1.3696
H 2.0344 2.6356 2.4840
Br 2.6745 0.7813 4.0083

### CC(=O)CC(=O)/N=C/N(C)C, C7H12N2O2

Rotational constants (GHz): 3.284, 0.416, 0.397

23
CC(=O)CC(=O)/N=C/N(C)C
H -1.9155 -1.5806 2.8613
H -2.5126 1.2149 -0.1401
H -3.9326 0.2544 0.3351
H 4.8219 0.0476 -1.7665
O 1.6117 -0.8548 0.2691
C 0.8848 -0.1969 -0.4533
H 3.7549 0.2338 -0.3465
H -3.3313 1.5295 1.4094
C 2.7363 -0.1184 -2.1789
C -0.9251 -0.4233 0.8723
H -2.9444 -0.1965 3.2670
N -2.1527 -0.1913 1.3320
N -0.4336 0.1678 -0.1747
C -3.0367 0.7620 0.6936
O 2.8972 -0.9008 -3.0895
H 1.2942 1.4266 -1.7427
H 3.8933 1.5464 -1.5137
C 1.3444 0.3364 -1.7941
H -0.3482 -1.1563 1.4341
C -2.6713 -0.9001 2.4800
H -3.5576 -1.4725 2.2041
C 3.8864 0.4610 -1.4032
H 0.6365 0.0112 -2.5547

### O=C/C=C/C=C/CC(=O)O, C7H8O3

Rotational constants (GHz): 6.392, 0.348, 0.338

18
O=C/C=C/C=C/CC(=O)O
C -0.7611 -2.9702 -2.7579
H 0.0814 -0.9872 -3.1109
C -0.2970 0.4543 0.6909
H -0.7258 -0.2457 1.3980
H -1.1911 -3.5926 -1.9518
O 1.3966 2.9050 2.8317
H -0.8104 2.3794 1.4731
H 1.8824 2.7702 3.6553
C -0.3487 -1.6273 -2.3511
C -0.1249 0.0848 -0.5849
H 0.3203 0.7743 -1.2941
C -0.5058 -1.2211 -1.0792
H -0.9442 -1.9097 -0.3626
C 0.0803 1.7962 1.2211
C 0.8947 1.7033 2.4861
H 0.6331 2.3808 0.4869
O 1.0742 0.7082 3.1347
O -0.6540 -3.4026 -3.8852

### O=C/C=C\C=C/CC(=O)O, C7H8O3

Rotational constants (GHz): 5.615, 0.394, 0.374

18
O=C/C=C\C=C/CC(=O)O
C -0.0456 0.5780 1.6231
C 0.4663 -1.7049 -3.2404
H -0.6203 -1.5066 0.0235
O -0.2206 2.9437 2.0957
H -0.6587 -2.9381 -1.8755
O 0.4276 -2.4911 -4.1644
H -1.3302 2.2923 3.9714
H 0.9882 0.5258 -1.6958
H 0.6822 0.0492 2.2461
H 0.9849 -0.7414 -3.3595
C -0.1277 -1.1576 -0.8757
C -0.4532 1.8046 2.3977
C -0.1560 -1.9825 -1.9431
C 0.5430 0.9182 0.2912
H 1.0446 1.8750 0.2384
O -1.1174 1.4657 3.5201
H -0.9127 -0.0762 1.5539
C 0.5056 0.1460 -0.8068